Calculated positions (Å) and forces (eV/Å, ±0.009), distorted molecules. Atoms in the order of the SMILES, hydrogens last

O=C(O)/N=C/C=C\c1ccc(C(F)(F)F)cc1

Energy above the relaxed shape: 6.010 eV

atom x y z Fx Fy Fz
O1 -0.318 -0.482 -4.053 8.231 -1.169 0.184
C2 -1.405 -0.337 -4.002 -13.105 2.138 -2.339
O3 -2.319 -0.410 -5.242 14.629 -1.319 -1.516
N4 -2.422 0.079 -2.843 -1.795 -0.595 -8.315
C5 -1.823 0.042 -1.829 5.728 -1.333 9.440
C6 -2.494 0.156 -0.427 -5.255 0.549 -11.209
C7 -1.922 0.122 0.653 0.560 1.992 9.974
C8 -0.509 0.207 0.998 -7.622 -6.367 6.310
C9 0.361 0.768 0.342 4.450 5.193 -6.509
C10 1.669 0.734 0.709 3.143 2.591 -3.084
C11 2.045 0.170 1.800 0.172 -5.912 5.444
C12 3.481 -0.108 2.258 -0.909 -1.439 0.298
F13 3.656 -0.032 3.596 -0.764 -0.898 -0.190
F14 4.231 0.766 1.785 2.872 4.344 -2.023
F15 4.090 -1.253 1.791 -1.652 -0.295 0.920
C16 1.036 -0.616 2.560 3.526 1.135 1.672
C17 -0.229 -0.563 2.231 -0.048 2.523 -3.543
H18 -3.083 -0.335 -4.968 -11.992 1.325 4.591
H19 -0.699 -0.242 -1.767 -1.587 0.467 -0.242
H20 -3.606 0.274 -0.739 1.647 -0.302 1.644
H21 -2.654 0.336 1.656 1.958 -0.996 -2.655
H22 0.113 1.365 -0.543 0.040 -0.334 0.309
H23 2.464 1.194 0.107 -0.615 0.046 0.002
H24 1.338 -1.013 3.533 0.068 -0.157 -0.454
H25 -1.030 -0.810 2.817 -1.680 -1.187 1.291

CC(=O)Cc1cc(N(C)C)n[nH]1

Energy above the relaxed shape: 0.764 eV

atom x y z Fx Fy Fz
C1 0.698 -3.114 -3.231 0.640 -0.361 -1.937
C2 -0.093 -2.193 -2.437 -2.475 1.853 1.245
O3 -1.089 -1.596 -2.882 1.829 -1.027 0.653
C4 0.309 -2.053 -0.921 0.193 -0.145 -2.208
C5 -0.165 -0.817 -0.288 0.799 1.636 1.593
C6 0.433 -0.091 0.786 0.399 -2.063 -1.316
C7 -0.427 0.977 1.062 0.510 -1.799 -0.910
N8 -0.328 1.831 2.123 0.164 2.232 0.782
C9 1.060 2.250 2.495 -0.470 -3.486 -3.907
C10 -1.205 3.011 1.997 -0.350 -0.403 -0.671
N11 -1.424 0.926 0.198 -1.953 2.270 0.261
N12 -1.288 -0.123 -0.595 3.666 -0.308 3.736
H13 0.892 -4.031 -2.703 0.017 -0.397 0.190
H14 0.226 -3.299 -4.217 0.148 -0.015 0.744
H15 1.671 -2.663 -3.450 -0.015 -0.007 0.181
H16 1.403 -2.142 -0.888 -0.279 0.081 0.285
H17 -0.109 -2.940 -0.471 -0.134 -0.412 0.352
H18 1.360 -0.412 1.250 -0.297 0.231 0.026
H19 1.537 2.759 1.635 -0.054 -0.031 0.444
H20 0.997 2.835 3.302 -0.105 2.176 2.997
H21 1.624 1.319 2.706 -0.159 0.723 0.042
H22 -0.925 3.665 1.136 -0.145 -0.474 0.404
H23 -1.164 3.616 2.895 0.069 -0.113 0.223
H24 -2.235 2.643 1.840 0.543 0.367 0.050
H25 -1.835 -0.256 -1.338 -2.541 -0.530 -3.260

Nc1ccc(CC(=O)C[C@@H]2CO2)cc1

Energy above the relaxed shape: 0.544 eV

atom x y z Fx Fy Fz
N1 -3.029 -0.855 -2.175 -0.597 -0.418 -0.225
C2 -1.832 -0.987 -1.486 1.245 -0.027 -0.682
C3 -0.599 -0.866 -2.132 1.102 0.018 1.584
C4 0.639 -0.923 -1.383 -2.969 0.121 -3.084
C5 0.588 -1.159 -0.072 0.972 0.134 3.554
C6 1.864 -1.145 0.762 -0.300 -1.647 0.886
C7 1.923 0.032 1.688 -0.619 0.032 0.368
O8 1.866 -0.064 2.899 0.171 -0.093 -0.264
C9 1.914 1.372 1.024 -0.913 1.247 1.223
C10 0.643 2.158 1.419 0.036 -1.226 -2.574
C11 -0.524 2.129 0.502 0.827 0.591 0.967
O12 0.363 3.285 0.625 -0.449 -0.104 -0.365
C13 -0.627 -1.276 0.628 -0.663 0.249 -4.346
C14 -1.807 -1.218 -0.127 -0.032 -0.089 1.849
H15 -3.804 -1.343 -1.719 0.464 0.317 -0.472
H16 -2.939 -1.107 -3.157 -0.257 0.095 0.453
H17 -0.570 -0.696 -3.174 0.076 0.161 -0.967
H18 1.538 -0.805 -1.934 0.751 0.063 -0.174
H19 2.713 -1.082 0.115 0.632 -0.043 -0.557
H20 1.960 -2.089 1.376 -0.120 0.999 -0.612
H21 1.980 1.332 -0.039 0.014 -0.087 -0.756
H22 2.713 1.978 1.417 0.646 0.029 0.063
H23 0.429 2.286 2.427 -0.009 0.083 1.794
H24 -1.503 2.265 0.931 -0.158 0.140 -0.036
H25 -0.471 1.596 -0.424 0.133 -0.154 -0.368
H26 -0.676 -1.463 1.625 0.047 -0.403 2.705
H27 -2.752 -1.339 0.389 -0.029 0.016 0.035

COC(=O)/C=N/C[C@@H]1CO1

Energy above the relaxed shape: 0.285 eV

atom x y z Fx Fy Fz
C1 -1.739 -0.241 -3.508 -0.063 0.726 -1.757
O2 -1.101 0.089 -2.316 0.425 0.558 1.287
C3 -0.124 -0.720 -1.968 1.688 -1.970 -1.344
O4 0.243 -1.678 -2.670 -0.705 1.628 1.482
C5 0.630 -0.383 -0.699 0.138 -0.584 -0.465
N6 0.326 0.655 -0.034 0.259 -0.634 0.073
C7 1.067 0.835 1.207 0.518 -0.854 -0.691
C8 0.136 0.657 2.340 0.223 -0.756 1.458
C9 0.636 0.122 3.635 -2.303 1.039 -0.596
O10 -0.130 -0.698 2.756 0.263 0.093 -0.309
H11 -1.065 -0.169 -4.388 -0.230 -0.210 0.703
H12 -2.518 0.497 -3.642 -0.163 0.075 0.095
H13 -2.163 -1.214 -3.456 -0.265 -0.852 -0.032
H14 1.471 -1.127 -0.473 -1.179 1.031 -0.147
H15 1.896 0.095 1.295 -0.366 0.452 0.019
H16 1.469 1.832 1.188 0.199 0.474 0.191
H17 -0.744 1.260 2.347 -0.389 0.409 -0.014
H18 1.639 -0.105 3.722 1.957 -0.590 0.101
H19 0.132 0.409 4.550 -0.006 -0.035 -0.052

C#C/C(Cc1ccco1)=N/C

Energy above the relaxed shape: 9.941 eV

atom x y z Fx Fy Fz
C1 -1.944 0.032 -3.039 -1.148 -0.715 -1.934
C2 -1.372 0.402 -2.101 2.957 2.867 6.673
C3 -0.809 1.121 -0.771 -18.033 -30.889 1.344
C4 -1.122 0.204 0.501 3.193 -0.750 -2.175
C5 -0.044 -0.891 0.640 4.350 7.314 -10.482
C6 1.241 -1.192 -0.069 -3.863 6.968 -1.995
C7 1.761 -2.141 0.748 7.547 5.379 -10.495
C8 0.994 -2.483 1.537 -10.891 -7.905 14.412
O9 -0.138 -1.772 1.408 -4.054 -6.673 9.667
N10 -0.284 1.998 -0.905 16.453 28.669 -1.340
C11 0.226 2.577 0.328 7.113 -0.403 -7.485
H12 -2.326 -0.522 -3.768 -1.461 -1.535 -2.705
H13 -1.977 -0.350 0.389 -2.512 -0.740 -0.484
H14 -1.128 0.726 1.395 -0.185 1.235 1.652
H15 1.688 -0.473 -0.879 -0.647 -1.922 1.765
H16 2.603 -2.414 0.449 7.251 -3.050 -1.321
H17 0.972 -3.215 2.416 0.014 1.198 -1.777
H18 -0.151 3.216 0.865 -6.282 6.469 4.714
H19 1.183 3.263 0.163 -1.471 -1.317 -0.807
H20 0.673 1.990 0.973 1.669 -4.199 2.772

C=C[C@@H](Oc1ccccc1)[S@](C)=O

Energy above the relaxed shape: 4.527 eV

atom x y z Fx Fy Fz
C1 2.287 -2.274 0.173 -2.160 2.531 5.581
C2 1.680 -1.629 1.232 -0.817 -1.518 -1.587
C3 0.395 -0.727 1.069 1.650 -2.675 1.536
O4 0.101 -0.491 -0.265 1.169 -1.818 1.059
C5 -0.005 0.781 -0.512 -4.657 5.380 -1.268
C6 0.420 1.245 -1.778 3.545 -5.032 2.519
C7 0.402 2.523 -1.976 -2.116 8.296 -4.612
C8 -0.549 3.465 -1.308 2.136 -1.459 -1.444
C9 -1.204 2.996 -0.221 1.279 -3.474 0.659
C10 -0.984 1.650 0.228 4.556 0.096 -5.169
S11 -1.065 -1.586 1.884 9.652 -7.491 1.426
C12 -1.451 -2.821 0.708 6.876 2.894 -5.299
O13 -2.040 -0.682 2.009 -8.917 7.843 0.475
H14 2.034 -1.979 -0.718 -1.385 1.311 -4.946
H15 3.088 -2.870 0.278 2.510 -2.125 0.635
H16 1.894 -2.003 2.235 -0.005 0.575 -0.047
H17 0.572 0.141 1.750 -0.538 -0.180 -0.984
H18 1.274 0.602 -2.156 -1.456 0.683 -0.455
H19 0.804 3.008 -3.048 -0.597 -1.482 3.064
H20 -0.692 4.482 -1.666 0.254 -0.336 0.024
H21 -1.823 3.535 0.379 -1.754 1.783 1.188
H22 -1.237 1.141 1.041 -2.189 -0.936 3.617
H23 -1.479 -2.288 -0.328 -0.813 -0.839 1.606
H24 -2.261 -3.282 0.980 -4.382 -2.752 1.348
H25 -0.494 -3.460 0.500 -1.840 0.723 1.074

CC[C@@H]1CC[C@@H]1N(C)C

Energy above the relaxed shape: 5.173 eV

atom x y z Fx Fy Fz
C1 0.903 1.680 2.554 -1.559 1.837 -1.318
C2 0.182 0.828 1.517 -4.104 3.256 -0.512
C3 0.981 0.309 0.458 -0.978 3.102 -5.172
C4 1.378 1.286 -0.720 1.217 6.534 1.065
C5 0.236 1.192 -1.712 -0.523 -4.125 5.317
C6 0.306 -0.406 -0.621 -4.223 -0.458 -4.772
N7 -1.007 -1.100 -0.433 -0.042 4.417 -3.766
C8 -1.735 -1.442 -1.701 0.843 3.805 -2.121
C9 -0.739 -2.264 0.118 -0.766 -4.430 7.316
H10 0.246 1.940 3.413 0.118 0.504 -0.950
H11 1.408 2.585 2.024 -0.907 -1.540 1.328
H12 1.576 1.066 3.027 2.324 -1.267 0.812
H13 -0.820 1.388 1.005 2.785 -0.826 1.218
H14 -0.360 -0.003 1.850 -0.568 -1.227 1.599
H15 1.721 -0.272 0.692 4.572 -2.868 2.326
H16 1.336 2.510 -0.324 0.642 -2.989 -0.611
H17 2.379 1.255 -1.229 -0.881 -0.618 0.827
H18 0.220 1.071 -2.716 0.898 -0.437 -2.957
H19 -0.743 1.397 -1.363 -0.636 1.184 0.530
H20 0.913 -1.024 -1.276 0.646 -0.224 0.319
H21 -1.962 -0.418 -2.332 0.520 -2.303 1.695
H22 -2.704 -1.821 -1.412 -0.001 -0.549 -0.155
H23 -1.148 -2.056 -2.484 -0.767 0.346 1.543
H24 -1.711 -2.705 0.492 0.747 -0.239 -0.758
H25 -0.267 -2.150 1.194 -0.146 -0.084 -2.001
H26 -0.195 -2.997 -0.423 0.786 -0.802 -0.803